Reaction thermochemistry (computed, gas phase, 298.15 K, ±3 kJ/mol)

reaction	ΔH (kJ/mol)	ΔG (kJ/mol)
C=Cc1cc2c(Cl)ccc(OC)c2[nH]1 + hydrogen chloride, Cl -> C=Cc1cc2cccc(OC)c2[nH]1 + chlorine, ClCl	125	123
C=Cc1nc(C=NC)co1 + water, O -> C=Cc1nc(C=O)co1 + methylamine, CN	26	21
NC(=O)C[SiH2]c1occc1Cl + hydrogen chloride, Cl -> NC(=O)C[SiH2]c1ccco1 + chlorine, ClCl	111	107
COc1cc2cc([N+](=O)[O-])cc(C=O)c2[nH]1 + water, O -> COc1cc2cccc(C=O)c2[nH]1 + nitric acid, O[N+](=O)[O-]	132	126
CC(=O)C(C)(C)CC(C)(O)O -> CC(=O)CC(C)(C)C(C)=O + water, O	18	-37
CCC(C)CC(=O)N(C)CP(C)C -> CN(CP(C)C)C(=O)CC1CCC1 + hydrogen, [H][H]	145	114